Computed bond strengths (isolated molecules, 298.15 K, machine-learned potential, ±0.02 eV)

FCCc1ccncc1

| bond | radicals formed | bond dissociation enthalpy (eV) |
| --- | --- | --- |
| C-H | FCCc1[c]cncc1 + [H] (hydrogen atom) | 4.911 |
| C-F | [F] (fluorine atom) + [CH2]Cc1ccncc1 | 4.902 |
| C-H | FCCc1c[c]ncc1 + [H] (hydrogen atom) | 4.659 |
| C-C | [CH2]CF + [c]1ccncc1 | 4.471 |
| C-H | F[CH]Cc1ccncc1 + [H] (hydrogen atom) | 4.333 |
| C-H | FC[CH]c1ccncc1 + [H] (hydrogen atom) | 3.931 |
| C-C | [CH2]F + [CH2]c1ccncc1 | 3.488 |

O=S(=O)(NCO)c1cccc(CO)c1

| bond | radicals formed | bond dissociation enthalpy (eV) |
| --- | --- | --- |
| C-H | O=S(=O)(NCO)c1[c]ccc(CO)c1 + [H] (hydrogen atom) | 4.979 |
| C-H | O=S(=O)(NCO)c1[c]c(CO)ccc1 + [H] (hydrogen atom) | 4.965 |
| C-H | O=S(=O)(NCO)c1cc[c]c(CO)c1 + [H] (hydrogen atom) | 4.940 |
| C-H | O=S(=O)(NCO)c1c[c]cc(CO)c1 + [H] (hydrogen atom) | 4.904 |
| O-H | [O]CNS(=O)(=O)c1cccc(CO)c1 + [H] (hydrogen atom) | 4.673 |
| O-H | [O]Cc1cccc(S(=O)(=O)NCO)c1 + [H] (hydrogen atom) | 4.561 |
| N-H | O=S(=O)([N]CO)c1cccc(CO)c1 + [H] (hydrogen atom) | 4.557 |
| C-C | O=S(=O)(NCO)c1c[c]ccc1 + [CH2]O | 4.323 |
| C-O | [CH2]NS(=O)(=O)c1cccc(CO)c1 + [OH] (hydroxyl radical) | 4.141 |
| C-H | O=S(=O)(N[CH]O)c1cccc(CO)c1 + [H] (hydrogen atom) | 4.128 |
| C-N | [NH]S(=O)(=O)c1cccc(CO)c1 + [CH2]O | 3.990 |
| C-S | O=[S](=O)NCO + OCc1c[c]ccc1 | 3.770 |
| C-H | O=S(=O)(NCO)c1cccc([CH]O)c1 + [H] (hydrogen atom) | 3.575 |
| C-O | [CH2]c1cccc(S(=O)(=O)NCO)c1 + [OH] (hydroxyl radical) | 3.526 |
| N-S | O=[S](=O)c1cccc(CO)c1 + [NH]CO | 3.285 |

COc1ccc(CCCO)cc1

| bond | radicals formed | bond dissociation enthalpy (eV) |
| --- | --- | --- |
| C-H | COc1[c]cc(CCCO)cc1 + [H] (hydrogen atom) | 4.871 |
| C-H | COc1c[c]c(CCCO)cc1 + [H] (hydrogen atom) | 4.864 |
| O-H | COc1ccc(CCC[O])cc1 + [H] (hydrogen atom) | 4.540 |
| C-C | COc1cc[c]cc1 + [CH2]CCO | 4.516 |
| C-O | C[O] (methoxy radical) + OCCCc1cc[c]cc1 | 4.402 |
| C-H | COc1ccc(C[CH]CO)cc1 + [H] (hydrogen atom) | 4.323 |
| C-H | [CH2]Oc1ccc(CCCO)cc1 + [H] (hydrogen atom) | 4.223 |
| C-O | [CH2]CCc1ccc(OC)cc1 + [OH] (hydroxyl radical) | 4.110 |
| C-H | COc1ccc(CC[CH]O)cc1 + [H] (hydrogen atom) | 4.095 |
| C-H | COc1ccc([CH]CCO)cc1 + [H] (hydrogen atom) | 3.831 |
| C-C | [CH2]Cc1ccc(OC)cc1 + [CH2]O | 3.792 |
| C-C | [CH2]c1ccc(OC)cc1 + [CH2]CO | 3.365 |
| C-O | [CH3] (methyl radical) + [O]c1ccc(CCCO)cc1 | 2.744 |

N#CN1CCNC1

| bond | radicals formed | bond dissociation enthalpy (eV) |
| --- | --- | --- |
| C-N | [C]#N + C1CNC[N]1 | 4.643 |
| C-H | N#CN1C[CH]NC1 + [H] (hydrogen atom) | 4.121 |
| C-H | N#CN1[CH]CNC1 + [H] (hydrogen atom) | 4.080 |
| N-H | N#CN1CC[N]C1 + [H] (hydrogen atom) | 4.066 |
| C-H | N#CN1[CH]NCC1 + [H] (hydrogen atom) | 3.997 |